**Geometry and vibrations, computed (gas phase, Å, at the energy minimum)**

**C#CC/C=C/[C@@H]1C[C@H]1C(C)C, C11H16**

Harmonic vibrations (cm^-1): 33, 53, 74, 103, 134, 187, 208, 230, 241, 281, 292, 325, 341, 388, 446, 464, 535, 643, 651, 672, 775, 778, 856, 879, 915, 927, 932, 945, 967, 979, 992, 1005, 1052, 1066, 1084, 1113, 1143, 1159, 1196, 1225, 1238, 1241, 1293, 1300, 1338, 1352, 1366, 1383, 1402, 1419, 1446, 1475, 1493, 1498, 1502, 1510, 1520, 1724, 2178, 3009, 3026, 3029, 3031, 3060, 3098, 3103, 3110, 3112, 3129, 3134, 3140, 3149, 3161, 3229, 3464
Zero-point energy: 6.444 eV
Entropy at 298.15 K (vibrations below 60 cm^-1 counted as 60): 466.2 J/(mol K)
Rotational constants (GHz): 2.269, 0.444, 0.393

27
C11H16
C 0.17 0.77 0.79
H 2.11 2.52 3.04
C -0.79 -1.07 -0.76
H 2.88 1.10 0.37
H 1.03 0.31 2.66
C 1.27 0.94 1.80
C -0.48 -0.58 0.60
H -0.01 -1.63 -1.26
H -2.04 1.01 0.68
H -0.11 -1.34 1.28
H -1.42 0.48 2.31
H -3.14 -1.98 -2.77
H -2.74 -0.33 -0.92
C -0.27 -2.70 -3.97
C 2.61 0.49 1.23
H -2.51 -0.49 -3.43
C -1.25 0.54 1.24
H 2.56 -0.55 0.90
H 1.58 3.05 1.45
C -2.25 -1.35 -2.80
C -1.94 -0.87 -1.40
H 0.51 -3.25 -4.44
H 0.39 2.71 2.70
C -1.17 -2.09 -3.44
C 1.34 2.39 2.28
H 0.28 1.35 -0.12
H 3.40 0.58 1.97

**C#CC/C=C/[C@@H]1C[C@@H]1CC#C, C11H12**

Harmonic vibrations (cm^-1): 28, 35, 87, 109, 138, 183, 211, 260, 315, 324, 336, 348, 452, 502, 559, 642, 644, 648, 650, 661, 779, 799, 841, 871, 880, 913, 967, 972, 991, 1006, 1045, 1067, 1073, 1125, 1140, 1155, 1228, 1241, 1267, 1295, 1322, 1338, 1367, 1404, 1433, 1474, 1475, 1502, 1724, 2175, 2179, 3031, 3046, 3060, 3086, 3143, 3148, 3156, 3158, 3172, 3233, 3464, 3465
Zero-point energy: 5.166 eV
Entropy at 298.15 K (vibrations below 60 cm^-1 counted as 60): 449.1 J/(mol K)
Rotational constants (GHz): 1.387, 0.722, 0.529

23
C11H12
H 0.12 3.65 -0.68
H 1.37 0.40 -0.28
C 2.56 2.67 1.13
C -1.04 -1.72 0.83
H -0.46 -2.91 -0.92
H -2.24 -0.40 -1.26
C -0.06 -0.80 -1.41
H 0.62 -1.15 -2.18
C 0.14 2.82 0.04
C 1.06 -2.36 2.34
C 1.47 2.75 0.64
C -0.74 -1.90 -0.64
H -1.32 -0.69 1.02
C 0.10 -2.07 1.67
C 0.39 0.44 -0.74
H -1.29 1.62 -1.11
H -0.59 3.09 0.82
C -1.51 -1.10 -1.65
H -1.79 -1.57 -2.58
H 3.53 2.61 1.57
H -1.90 -2.34 1.11
H 1.90 -2.60 2.94
C -0.31 1.57 -0.65